**Computed electron affinities of radicals (gas phase, 298.15 K, from a machine-learned potential, ±0.5 kcal/mol)**

radical	anion	electron affinity (kcal/mol)
[O]C(=O)CC1OC1Br	O=C([O-])CC1OC1Br	89.5
[O]C(=O)CC1OC1C1CO1	O=C([O-])CC1OC1C1CO1	87.1
[O]C(=O)CC1OC1Cl	O=C([O-])CC1OC1Cl	89.2
O=C[C]1OC1OC(F)(F)F	O=C[C-]1OC1OC(F)(F)F	52.5
[O]B(O)C1OC1C1CO1	[O-]B(O)C1OC1C1CO1	80.0